Conformers, calculated (isolated molecules, atoms numbered as in the SMILES, hydrogens last, from a machine-learned potential, ±0.004 eV):

NCc1cc2ccccc2[nH]1

conformer,shape,ΔE (eV)
1,H12-N1-C2-C3 70°; N1-C2-C3-C4 -142°,0.000
2,H12-N1-C2-C3 -57°; N1-C2-C3-C4 103°,0.096
3,H12-N1-C2-C3 177°; N1-C2-C3-C4 -18°,0.118

CO[C@]1(C(N)=O)CC[C@@](N)(F)C[C@H](OC(F)(F)F)O1

conformer,shape,ΔE (eV)
1,C1-O2-C3-C4 -54°; O2-C3-C4-N5 129°; C3-C4-N5-H23 -5°; C8-C9-N10-H29 51°; C12-C13-O14-C15 150°,0.000
2,C1-O2-C3-C4 -74°; O2-C3-C4-N5 -25°; C3-C4-N5-H23 6°; C8-C9-N10-H29 178°; C12-C13-O14-C15 162°,0.034
3,C1-O2-C3-C4 -56°; O2-C3-C4-N5 110°; C3-C4-N5-H23 -3°; C8-C9-N10-H29 55°; C12-C13-O14-C15 102°,0.077
4,C1-O2-C3-C4 -52°; O2-C3-C4-N5 119°; C3-C4-N5-H23 -179°; C8-C9-N10-H29 174°; C12-C13-O14-C15 -79°,0.094
5,C1-O2-C3-C4 49°; O2-C3-C4-N5 63°; C3-C4-N5-H23 17°; C8-C9-N10-H29 178°; C12-C13-O14-C15 137°,0.162

COC(=O)[C@H](N)[C@H]1CCC[C@H](CNc2nnno2)S1

conformer,shape,ΔE (eV)
1,C1-O2-C3-O4 0°; O2-C3-C5-N6 -161°; C3-C5-N6-H24 -38°; C3-C5-C7-C8 65°; C10-C11-C12-N13 61°; C5 on C7 equatorial; C12 on C11 axial,0.000
2,C1-O2-C3-O4 2°; O2-C3-C5-N6 -153°; C3-C5-N6-H24 -42°; C3-C5-C7-C8 -71°; C10-C11-C12-N13 180°; C5 on C7 equatorial; C12 on C11 axial,0.040
3,C1-O2-C3-O4 5°; O2-C3-C5-N6 -137°; C3-C5-N6-H24 76°; C3-C5-C7-C8 -176°; C10-C11-C12-N13 55°; C5 on C7 equatorial; C12 on C11 axial,0.042
4,C1-O2-C3-O4 2°; O2-C3-C5-N6 -153°; C3-C5-N6-H24 -43°; C3-C5-C7-C8 -70°; C10-C11-C12-N13 62°; C5 on C7 equatorial; C12 on C11 axial,0.070
5,C1-O2-C3-O4 0°; O2-C3-C5-N6 -162°; C3-C5-N6-H24 -37°; C3-C5-C7-C8 57°; C10-C11-C12-N13 175°,0.113

COC(=O)[C@H](N)[C@H]1CCC[C@@H](CNc2nnno2)S1

conformer,shape,ΔE (eV)
1,C1-O2-C3-O4 -1°; O2-C3-C5-N6 -39°; C3-C5-N6-H24 174°; C3-C5-C7-C8 69°; C10-C11-C12-N13 -177°; C5 on C7 equatorial; C12 on C11 equatorial,0.000
2,C1-O2-C3-O4 0°; O2-C3-C5-N6 -171°; C3-C5-N6-H24 -43°; C3-C5-C7-C8 63°; C10-C11-C12-N13 -177°; C5 on C7 equatorial; C12 on C11 equatorial,0.002
3,C1-O2-C3-O4 0°; O2-C3-C5-N6 -158°; C3-C5-N6-H24 -161°; C3-C5-C7-C8 65°; C10-C11-C12-N13 61°; C5 on C7 equatorial; C12 on C11 equatorial,0.014
4,C1-O2-C3-O4 0°; O2-C3-C5-N6 -167°; C3-C5-N6-H24 -39°; C3-C5-C7-C8 66°; C10-C11-C12-N13 58°; C5 on C7 equatorial; C12 on C11 equatorial,0.036
5,C1-O2-C3-O4 -1°; O2-C3-C5-N6 -37°; C3-C5-N6-H24 174°; C3-C5-C7-C8 70°; C10-C11-C12-N13 -62°; C5 on C7 equatorial; C12 on C11 equatorial,0.055

COC(=O)[C@H](N)[C@@H]1CCC[C@H](CNc2nnno2)S1

conformer,shape,ΔE (eV)
1,C1-O2-C3-O4 3°; O2-C3-C5-N6 -174°; C3-C5-N6-H24 -57°; C3-C5-C7-C8 -178°; C10-C11-C12-N13 179°; C5 on C7 equatorial; C12 on C11 equatorial,0.000
2,C1-O2-C3-O4 2°; O2-C3-C5-N6 -175°; C3-C5-N6-H24 -60°; C3-C5-C7-C8 -177°; C10-C11-C12-N13 -61°; C5 on C7 equatorial; C12 on C11 equatorial,0.053
3,C1-O2-C3-O4 -2°; O2-C3-C5-N6 9°; C3-C5-N6-H24 -63°; C3-C5-C7-C8 -171°; C10-C11-C12-N13 64°; C5 on C7 equatorial; C12 on C11 equatorial,0.139
4,C1-O2-C3-O4 -1°; O2-C3-C5-N6 -19°; C3-C5-N6-H24 48°; C3-C5-C7-C8 -164°; C10-C11-C12-N13 175°; C5 on C7 equatorial; C12 on C11 equatorial,0.142
5,C1-O2-C3-O4 2°; O2-C3-C5-N6 -172°; C3-C5-N6-H24 58°; C3-C5-C7-C8 -176°; C10-C11-C12-N13 172°,0.215

COC(=O)[C@H](N)[C@@H]1CCC[C@@H](CNc2nnno2)S1

conformer,shape,ΔE (eV)
1,C1-O2-C3-O4 2°; O2-C3-C5-N6 53°; C3-C5-N6-H24 -176°; C3-C5-C7-C8 -49°; C10-C11-C12-N13 -65°; C5 on C7 axial; C12 on C11 equatorial,0.000
2,C1-O2-C3-O4 -2°; O2-C3-C5-N6 -38°; C3-C5-N6-H24 54°; C3-C5-C7-C8 -166°; C10-C11-C12-N13 67°; hydrogen bond N13-H···O4 2.03 Å,0.013
3,C1-O2-C3-O4 0°; O2-C3-C5-N6 178°; C3-C5-N6-H24 -47°; C3-C5-C7-C8 -164°; C10-C11-C12-N13 -65°; C5 on C7 axial; C12 on C11 equatorial,0.034
4,C1-O2-C3-O4 -2°; O2-C3-C5-N6 -11°; C3-C5-N6-H24 30°; C3-C5-C7-C8 -169°; C10-C11-C12-N13 61°; C5 on C7 axial; C12 on C11 equatorial,0.067
5,C1-O2-C3-O4 1°; O2-C3-C5-N6 -178°; C3-C5-N6-H24 -63°; C3-C5-C7-C8 -179°; C10-C11-C12-N13 -179°,0.111